## Calculated electron affinities of radicals (isolated molecules, 298.15 K, ±0.6 kcal/mol)

radical	anion	electron affinity (kcal/mol)
COC1CCC[C](C#N)O1	COC1CCC[C-](C#N)O1	29.2
[CH2]C(=O)NC1CCCC(C(=O)OC)O1	[CH2-]C(=O)NC1CCCC(C(=O)OC)O1	39.0
COC(=O)[C]1CCCC(NC(C)=O)O1	COC(=O)[C-]1CCCC(NC(C)=O)O1	39.7
COC(=O)C1CCC[C](S(C)(=O)=O)O1	COC(=O)C1CCC[C-](S(C)(=O)=O)O1	41.5
[CH2]C(=O)OC1CCCC(C(=O)OC)O1	[CH2-]C(=O)OC1CCCC(C(=O)OC)O1	47.9
[CH2]S(=O)(=O)C1CCCC(C(=O)OC)O1	[CH2-]S(=O)(=O)C1CCCC(C(=O)OC)O1	55.7
COC(=O)C1CCCC([N]C(C)=O)O1	COC(=O)C1CCCC([N-]C(C)=O)O1	72.3